Isomers (computed, gas phase, 298.15 K)

C9H17O3P (±1 kJ/mol):

isomer: enthalpy above the lowest of these (kJ/mol)
CC[C@@]1([P@@](C)CC(=O)O)C[C@@H]1OC: 3.3
CC[C@@]1([P@@](C)CC(=O)O)C[C@H]1OC: 2.2
CC[C@@]1([P@](C)CC(=O)O)C[C@@H]1OC: 1.5
CC[C@@]1([P@](C)CC(=O)O)C[C@H]1OC: 0.0

C3H3BrF3NO (±0.8 kJ/mol):

O/N=C(/CBr)C(F)(F)F: 9.1
O/N=C(\CBr)C(F)(F)F: 0.0

C15H18N2O3S (±4 kJ/mol):

O=C(Nc1ccccc1)[C@@H]1O[C@]2(/C=N/O)CC[C@@H]2CCS1: 331.3
CC[C@@H](CC(=O)c1ncno1)Sc1c(C)cccc1OC: 285.0
CCOCNc1c(COc2nccs2)ccc2c1CCO2: 218.0
CS(=O)(=O)c1ccc(O)c(CCc2cccc(NN)c2)c1: 203.2
C=C(CCO)c1cc2scnc2cc1N(C)CC(=O)OC: 183.7
Cc1ccc(OCCN(C)COC(=O)c2ccns2)cc1: 174.7
O=C(Nc1cccc2c1CCN2)[C@@]12CCSC[C@@H]1OCO2: 111.1
O=C(O)c1cccc2c1CC[C@@H]2NC(=O)[C@@H]1NCCCS1: 0.0

C7H10O2 (±1.7 kJ/mol):

CC[C@@H]1C=C1OC(C)=O: 135.8
C#C[C@@H]1CCC[C@@H](O)O1: 86.4
C=CCC(=O)/C=C\CO: 50.6
COC(=O)/C=C\C1CC1: 21.7
C=CC/C=C/C(=O)OC: 0.0